**Computed conformers of C=C(CO/C=C\C(C)C)[S@@](C)=O (gas phase, atoms numbered as in the SMILES, hydrogens last, machine-learned potential, ±0.004 eV)**

conformer: shape | energy above the lowest (eV)
- 1: C1-C2-C3-O4 -111°; C2-C3-O4-C5 68°; C3-O4-C5-C6 -165°; C5-C6-C7-C8 -113°; C1-C2-S10-C11 110° | 0.000
- 2: C1-C2-C3-O4 128°; C2-C3-O4-C5 170°; C3-O4-C5-C6 165°; C5-C6-C7-C8 102°; C1-C2-S10-C11 -105° | 0.001
- 3: C1-C2-C3-O4 125°; C2-C3-O4-C5 178°; C3-O4-C5-C6 171°; C5-C6-C7-C8 -122°; C1-C2-S10-C11 -107° | 0.004
- 4: C1-C2-C3-O4 -8°; C2-C3-O4-C5 -178°; C3-O4-C5-C6 -158°; C5-C6-C7-C8 125°; C1-C2-S10-C11 -116° | 0.074